# Computed geometry and vibrations (isolated molecules, Å, at the energy minimum)

## C[C@@H](CS)C1CC1, C6H12S

Harmonic vibrations (cm^-1): 78, 103, 158, 214, 218, 277, 291, 362, 446, 459, 724, 762, 786, 833, 835, 906, 945, 949, 976, 1004, 1050, 1076, 1123, 1138, 1145, 1193, 1203, 1224, 1249, 1282, 1324, 1366, 1410, 1428, 1469, 1474, 1502, 1511, 1519, 2712, 3024, 3031, 3052, 3104, 3108, 3121, 3139, 3140, 3145, 3226, 3238
Zero-point energy: 104.4 kcal/mol
Entropy at 298.15 K (vibrations below 60 cm^-1 counted as 60): 379.7 J/(mol K)
Rotational constants (GHz): 4.438, 1.089, 0.942

19
C[C@@H](CS)C1CC1
H 2.015 0.106 -2.839
H -2.473 -1.207 1.344
H -2.473 0.209 0.200
C -1.067 0.426 1.906
H -1.018 1.497 1.774
C -0.448 -0.423 0.836
C 0.164 -0.674 -1.548
C 1.667 0.620 0.024
C -1.943 -0.351 0.958
H 2.146 1.179 -0.779
H -0.320 1.157 -0.570
C 0.235 0.245 -0.332
H -0.872 -0.959 -1.731
H 1.685 1.237 0.922
H 0.015 -1.345 1.168
H 0.727 -1.591 -1.369
H 2.259 -0.276 0.221
S 0.709 0.060 -3.115
H -1.007 0.090 2.930

## CC/C=C/C=C/CC(=O)O, C8H12O2

Harmonic vibrations (cm^-1): 30, 34, 78, 80, 109, 164, 210, 253, 295, 301, 370, 448, 495, 526, 555, 639, 665, 778, 800, 865, 898, 919, 954, 963, 1016, 1036, 1095, 1102, 1138, 1149, 1188, 1221, 1260, 1289, 1306, 1325, 1331, 1341, 1378, 1413, 1423, 1458, 1490, 1506, 1513, 1680, 1722, 1821, 3027, 3028, 3038, 3075, 3104, 3114, 3122, 3126, 3135, 3146, 3172, 3771
Zero-point energy: 116.5 kcal/mol
Entropy at 298.15 K (vibrations below 60 cm^-1 counted as 60): 447.2 J/(mol K)
Rotational constants (GHz): 4.604, 0.350, 0.343

22
CC/C=C/C=C/CC(=O)O
H 1.007 -0.886 -0.798
H -3.100 -3.083 -3.801
H -1.561 0.607 -1.540
H 2.237 0.255 3.822
H 1.551 1.677 4.606
C 1.444 1.723 2.438
H 0.489 0.450 3.908
C -2.218 -1.710 -2.897
C 1.429 0.984 3.775
C -0.853 -1.089 -2.757
H -0.655 -0.589 -3.710
C 1.322 0.785 1.280
O -2.190 -2.766 -3.737
C 0.224 -0.137 -0.719
H 2.379 2.282 2.353
H 2.095 0.027 1.185
H 0.634 2.452 2.402
C -0.767 -0.126 -1.619
H -0.455 1.550 0.468
C 0.327 0.802 0.383
H -0.112 -1.882 -2.670
O -3.228 -1.327 -2.371

## CC/C=C/C=C\CC(=O)O, C8H12O2

Harmonic vibrations (cm^-1): 15, 35, 54, 95, 125, 154, 203, 218, 277, 380, 424, 444, 496, 527, 588, 648, 672, 732, 789, 858, 904, 922, 956, 974, 1008, 1012, 1050, 1096, 1126, 1155, 1181, 1228, 1259, 1280, 1298, 1315, 1341, 1361, 1400, 1414, 1451, 1457, 1490, 1506, 1513, 1666, 1714, 1822, 3026, 3030, 3039, 3073, 3106, 3115, 3121, 3129, 3150, 3158, 3194, 3774
Zero-point energy: 116.6 kcal/mol
Entropy at 298.15 K (vibrations below 60 cm^-1 counted as 60): 447.1 J/(mol K)
Rotational constants (GHz): 3.391, 0.401, 0.378

22
CC/C=C/C=C\CC(=O)O
C 0.200 -3.402 -1.967
C 0.574 -1.867 -0.019
H -0.450 -4.176 -2.373
H 0.247 -2.584 -2.684
C 0.193 -0.616 0.272
H -1.170 2.180 1.903
H -1.588 5.173 0.207
C 0.774 1.640 1.162
H 1.536 2.282 1.583
H -0.836 -0.333 0.079
H -1.323 -2.504 -0.725
C -0.575 2.264 0.988
H 1.202 -3.821 -1.871
C -0.315 -2.909 -0.616
O 0.494 4.414 0.684
O -1.717 4.233 0.380
C 1.088 0.376 0.844
H -1.163 1.786 0.206
H -0.386 -3.758 0.068
H 1.604 -2.157 0.175
C -0.496 3.734 0.672
H 2.104 0.045 1.030

## C=C(C)C(=O)CCC(=O)CCl, C8H11ClO2

Harmonic vibrations (cm^-1): 29, 48, 54, 63, 104, 154, 173, 211, 245, 329, 339, 360, 396, 477, 484, 566, 589, 658, 706, 722, 767, 817, 882, 936, 953, 970, 996, 1011, 1053, 1073, 1100, 1142, 1206, 1219, 1250, 1285, 1328, 1398, 1408, 1422, 1449, 1456, 1463, 1469, 1481, 1499, 1684, 1724, 1775, 3050, 3058, 3064, 3094, 3105, 3120, 3121, 3140, 3158, 3178, 3248
Zero-point energy: 110.5 kcal/mol
Entropy at 298.15 K (vibrations below 60 cm^-1 counted as 60): 468.9 J/(mol K)
Rotational constants (GHz): 2.297, 0.411, 0.396

22
C=C(C)C(=O)CCC(=O)CCl
H -1.203 -1.812 3.477
C 0.218 0.448 -1.834
C -0.129 -2.702 1.265
C 0.712 2.967 -1.453
H 0.313 -3.010 0.329
H 1.541 3.619 -1.206
C -1.136 -0.987 2.772
H 1.222 -1.134 -0.772
H 0.594 0.174 -2.822
C 1.128 1.523 -1.283
O 2.155 1.258 -0.701
H -2.131 -0.577 2.604
H -0.784 0.849 -1.970
H -0.143 3.164 -0.809
Cl 0.211 3.304 -3.131
C -0.529 -1.444 1.482
H -0.231 -3.456 2.033
H -0.374 -1.575 -1.361
C -0.379 -0.402 0.430
H -0.539 -0.188 3.211
O -0.725 0.744 0.660
C 0.207 -0.763 -0.921

## COC[C@@H]1N[C@@H]1C(=O)OC, C6H11NO3

Harmonic vibrations (cm^-1): 30, 68, 97, 123, 147, 174, 221, 226, 263, 329, 362, 408, 466, 512, 706, 786, 831, 867, 931, 990, 1001, 1015, 1061, 1092, 1145, 1164, 1185, 1187, 1205, 1217, 1227, 1248, 1259, 1287, 1322, 1397, 1433, 1466, 1484, 1488, 1497, 1501, 1507, 1513, 1527, 1780, 2993, 2999, 3049, 3055, 3066, 3143, 3149, 3167, 3183, 3202, 3468
Zero-point energy: 110.4 kcal/mol
Entropy at 298.15 K (vibrations below 60 cm^-1 counted as 60): 431.8 J/(mol K)
Rotational constants (GHz): 1.647, 1.071, 0.764

21
COC[C@@H]1N[C@@H]1C(=O)OC
N -0.465 0.452 -2.518
C -1.438 0.126 -0.208
H 2.584 -0.758 2.056
C -2.549 -0.308 1.791
H -0.497 1.388 -2.119
H -3.002 -1.166 2.274
H 2.138 0.911 1.632
O -2.086 -0.784 0.522
H -3.278 0.486 1.653
O 1.632 -0.577 0.284
H -1.463 -1.343 -1.815
C 0.515 -0.338 -1.775
H 1.027 1.259 -0.439
C -0.939 -0.463 -1.476
H -1.714 0.068 2.376
H 3.510 0.122 0.820
O -1.283 1.277 0.125
H 2.405 0.522 -1.284
C 1.445 0.313 -0.796
C 2.514 -0.040 1.244
H 0.945 -1.148 -2.348

## COC[C@@H]1N[C@H]1C(=O)OC, C6H11NO3

Harmonic vibrations (cm^-1): 47, 79, 85, 98, 143, 161, 211, 234, 262, 305, 337, 430, 459, 482, 725, 767, 846, 903, 926, 999, 1007, 1033, 1059, 1078, 1140, 1169, 1186, 1186, 1190, 1219, 1226, 1239, 1261, 1288, 1300, 1382, 1405, 1476, 1482, 1497, 1500, 1507, 1509, 1515, 1526, 1782, 2984, 2997, 3027, 3052, 3068, 3144, 3151, 3165, 3183, 3203, 3489
Zero-point energy: 110.3 kcal/mol
Entropy at 298.15 K (vibrations below 60 cm^-1 counted as 60): 437.1 J/(mol K)
Rotational constants (GHz): 2.582, 0.632, 0.548

21
COC[C@@H]1N[C@H]1C(=O)OC
H 1.800 3.764 0.484
H 0.756 1.739 -2.256
O -0.027 -2.752 -0.083
O -0.892 -1.761 1.741
C -0.571 -2.948 2.477
H -0.905 -2.759 3.490
N -0.979 -0.608 -1.711
H -1.087 -3.805 2.053
O 1.042 2.035 -0.234
C -0.881 -0.537 -0.249
H 0.501 -3.128 2.451
C -0.549 -1.802 0.451
H 0.256 3.947 -0.378
C 1.218 3.427 -0.368
H -0.727 -1.556 -1.980
H -1.571 0.127 0.249
C 0.281 1.508 -1.295
H -0.728 1.936 -1.308
H 1.121 -0.522 -1.130
C 0.187 0.027 -1.114
H 1.755 3.669 -1.290